# Calculated conformers of Cc1cc(OC(=O)Sc2nsnc2F)c(C)c([C@@H](N)P(C)C)c1Cl (gas phase, atoms numbered as in the SMILES, hydrogens last, machine-learned potential, ±0.1 kcal/mol)

conformer,shape,energy above the lowest (kcal/mol)
1,C3-C4-O5-C6 95°; C4-O5-C6-O7 0°; O5-C6-S8-C9 179°; C6-S8-C9-N10 119°; C15-C17-C18-N19 -57°,0.00
2,C3-C4-O5-C6 102°; C4-O5-C6-O7 -4°; O5-C6-S8-C9 -177°; C6-S8-C9-N10 -121°; C15-C17-C18-N19 -59°,0.20
3,C3-C4-O5-C6 -107°; C4-O5-C6-O7 -3°; O5-C6-S8-C9 -6°; C6-S8-C9-N10 120°; C15-C17-C18-N19 -55°,0.22
4,C3-C4-O5-C6 106°; C4-O5-C6-O7 0°; O5-C6-S8-C9 179°; C6-S8-C9-N10 119°; C15-C17-C18-N19 120°,0.66
5,C3-C4-O5-C6 86°; C4-O5-C6-O7 1°; O5-C6-S8-C9 177°; C6-S8-C9-N10 122°; C15-C17-C18-N19 -54°,0.82